Computed geometry (isolated molecules, Å, at the energy minimum)

38
C11H16BN5O3S2
H 0.76 -1.96 -1.97
C 3.60 1.10 2.65
C 0.42 -1.21 -1.26
H -2.04 1.81 -0.16
N -1.12 -0.60 -3.42
C -1.78 -1.07 -2.44
S 1.29 -1.49 0.30
H -1.81 -4.83 -0.06
C -1.11 -1.31 -1.11
H -0.92 1.26 -1.37
H 0.69 -0.24 -1.67
H -2.85 -1.29 -2.53
H -3.41 -2.35 0.06
C -0.05 1.66 0.57
O -3.95 0.75 0.33
H -4.88 0.57 0.49
C -1.19 1.14 -0.32
N 4.25 1.79 1.73
H -1.35 -0.07 -5.19
C 1.39 1.39 0.13
O -1.95 -0.42 -4.53
H 1.46 1.42 -0.96
H 3.10 0.11 0.25
C 2.07 0.13 0.63
S 2.21 0.07 2.45
C -1.41 -2.69 -0.70
H -0.16 2.75 0.62
N 5.25 2.14 3.64
H 4.00 0.93 4.74
C -1.63 -3.83 -0.36
H -1.25 -0.63 0.90
H 2.03 2.20 0.48
N 5.26 2.42 2.39
H -0.20 1.31 1.60
C -1.67 -0.30 -0.06
N 4.20 1.31 3.83
B -3.25 -0.40 0.14
O -3.96 -1.56 0.17

Structure: C#C[C@]1(/C=N/O)CS[C@H](Sc2nnn[nH]2)CCC[C@H]1B(O)O